Geometry and vibrations, calculated (isolated molecules, Å, at the energy minimum)

COC(=O)[C@@H]1CCN(CO)C1, C7H13NO3:

24
COC(=O)[C@@H]1CCN(CO)C1
H 1.3619 -1.0255 -1.3705
H -1.4322 4.1508 -0.1441
H 2.1598 1.0039 -0.4273
C -0.4797 -0.6139 0.5063
C 0.3597 0.6562 0.7600
N 0.5230 -1.6702 0.4746
H -2.9588 3.4652 0.4797
C 1.6205 -1.1107 -0.3045
O -0.5432 -2.9869 -1.2499
O 0.2145 2.3353 -0.9790
O -1.3890 2.2068 0.5846
C -0.2346 1.8212 0.0138
H -1.2162 -0.7992 1.2855
C -2.0642 3.2680 -0.0995
H 0.3423 0.8964 1.8212
H 2.5125 -1.7289 -0.2093
C 0.0415 -2.9495 0.0493
H -2.3200 2.9623 -1.1106
H 2.4517 0.2487 1.1474
H -1.0041 -0.5336 -0.4548
H 0.8672 -3.6603 0.1117
H -0.7513 -3.2627 0.7247
H 0.1586 -2.9579 -1.9020
C 1.7799 0.2843 0.2930

Harmonic vibrations (cm^-1): 31, 34, 103, 140, 141, 162, 208, 259, 284, 290, 343, 369, 411, 472, 616, 669, 712, 762, 818, 885, 920, 951, 968, 1001, 1012, 1036, 1059, 1099, 1113, 1154, 1182, 1186, 1201, 1216, 1236, 1246, 1282, 1319, 1321, 1340, 1366, 1380, 1395, 1404, 1425, 1480, 1495, 1497, 1504, 1509, 1514, 1528, 1794, 2952, 2984, 3047, 3065, 3079, 3090, 3095, 3109, 3122, 3142, 3148, 3179, 3852
Zero-point energy: 543 kJ/mol
Entropy at 298.15 K (vibrations below 60 cm^-1 counted as 60): 442.4 J/(mol K)
Rotational constants (GHz): 2.120, 0.605, 0.544

C#C[C@@H](C=C)O/C=C/[S@](C)=O, C8H10O2S:

21
C#C[C@@H](C=C)O/C=C/[S@](C)=O
C -0.8262 -2.8639 0.4976
H -1.5833 -0.8937 0.2448
C 0.8125 3.5655 -0.4052
C 0.4352 -0.9699 -2.2285
H -1.1736 -3.0482 1.5060
C -0.3098 1.3711 0.5891
H -0.8241 -4.8836 -0.0603
H 1.0412 4.6225 -0.2932
H 0.8884 0.7473 2.1932
H -0.2783 -3.6844 -1.3615
H 0.1915 3.4059 -1.2854
C 0.2775 0.4472 1.3530
H -0.9289 1.1830 -0.2754
C -0.6317 -3.8634 -0.3560
H 1.7235 2.9732 -0.4547
O 0.2152 -0.8958 1.2277
O 0.8648 3.0945 2.1860
H 0.8606 -0.7954 -3.1858
S -0.0994 3.0651 1.0614
C -0.6180 -1.4100 0.1853
C -0.0373 -1.1669 -1.1381

Harmonic vibrations (cm^-1): 46, 50, 74, 126, 132, 147, 198, 202, 233, 266, 315, 333, 381, 403, 473, 531, 573, 611, 653, 672, 679, 694, 765, 829, 913, 950, 964, 973, 985, 991, 1004, 1023, 1114, 1138, 1203, 1241, 1319, 1327, 1331, 1353, 1374, 1451, 1453, 1469, 1664, 1699, 2176, 3004, 3041, 3148, 3158, 3159, 3182, 3209, 3212, 3254, 3459
Zero-point energy: 421 kJ/mol
Entropy at 298.15 K (vibrations below 60 cm^-1 counted as 60): 466.7 J/(mol K)
Rotational constants (GHz): 2.231, 0.447, 0.390